# Computed conformers (gas phase, atoms numbered as in the SMILES, hydrogens last, ±0.1 kcal/mol)

## CP(C)[C@@H]1CNC[C@H](COc2cnc3ccoc3c2)C1

conformer,shape,energy above the lowest (kcal/mol)
1,C1-P2-C4-C5 -169°; C7-C8-C9-O10 61°; C8-C9-O10-C11 -179°; C9-O10-C11-C12 179°; P2 on C4 equatorial; C9 on C8 equatorial,0.00
2,C1-P2-C4-C5 -169°; C7-C8-C9-O10 176°; C8-C9-O10-C11 179°; C9-O10-C11-C12 -179°; P2 on C4 equatorial; C9 on C8 equatorial,0.65
3,C1-P2-C4-C5 46°; C7-C8-C9-O10 63°; C8-C9-O10-C11 180°; C9-O10-C11-C12 180°; P2 on C4 equatorial; C9 on C8 equatorial,1.60
4,C1-P2-C4-C5 -58°; C7-C8-C9-O10 176°; C8-C9-O10-C11 178°; C9-O10-C11-C12 -178°; P2 on C4 equatorial; C9 on C8 equatorial,1.63
5,C1-P2-C4-C5 -58°; C7-C8-C9-O10 62°; C8-C9-O10-C11 -179°; C9-O10-C11-C12 -1°; P2 on C4 equatorial; C9 on C8 equatorial,1.69

## CS(=O)(=O)c1cc2ccc(C(N)=O)cc2o1

conformer,shape,energy above the lowest (kcal/mol)
1,C1-S2-C5-C6 -117°; C9-C10-C11-N12 -20°; C10-C11-N12-H23 -22°,0.00
2,C1-S2-C5-C6 -115°; C9-C10-C11-N12 -159°; C10-C11-N12-H23 24°,0.08

## C(=N/c1cccc2cccnc12)/[C@@H]1CCOCO1

conformer,shape,energy above the lowest (kcal/mol)
1,C1-N2-C3-C4 -110°; N2-C1-C13-C14 -118°; C1 on C13 equatorial,0.00
2,C1-N2-C3-C4 114°; N2-C1-C13-C14 -73°; C1 on C13 equatorial,0.17
3,C1-N2-C3-C4 120°; N2-C1-C13-C14 -40°; C1 on C13 axial,2.11
4,C1-N2-C3-C4 -85°; N2-C1-C13-C14 -54°; C1 on C13 axial,2.85

## C(=N\c1cccc2cccnc12)/[C@@H]1CCOCO1

conformer,shape,energy above the lowest (kcal/mol)
1,C1-N2-C3-C4 127°; N2-C1-C13-C14 -101°; C1 on C13 equatorial,0.00
2,C1-N2-C3-C4 -128°; N2-C1-C13-C14 -17°; C1 on C13 equatorial,0.09
3,C1-N2-C3-C4 129°; N2-C1-C13-C14 -102°,5.35
4,C1-N2-C3-C4 -129°; N2-C1-C13-C14 -11°,5.38
5,C1-N2-C3-C4 128°; N2-C1-C13-C14 -15°,5.43

## CCC[C@@H](c1cnnc(C#N)c1)c1nnn[nH]1

conformer,shape,energy above the lowest (kcal/mol)
1,C1-C2-C3-C4 180°; C2-C3-C4-C5 173°; C3-C4-C5-C6 -100°; C3-C4-C13-N14 -51°,0.00
2,C1-C2-C3-C4 178°; C2-C3-C4-C5 61°; C3-C4-C5-C6 -104°; C3-C4-C13-N14 -48°,0.45
3,C1-C2-C3-C4 179°; C2-C3-C4-C5 173°; C3-C4-C5-C6 72°; C3-C4-C13-N14 -43°,0.60
4,C1-C2-C3-C4 179°; C2-C3-C4-C5 61°; C3-C4-C5-C6 69°; C3-C4-C13-N14 -43°,0.97
5,C1-C2-C3-C4 -62°; C2-C3-C4-C5 177°; C3-C4-C5-C6 74°; C3-C4-C13-N14 -45°,1.03

## C#CCC(=O)/C=C(/O)[C@@H]1CO1

conformer,shape,energy above the lowest (kcal/mol)
1,C2-C3-C4-O5 139°; C3-C4-C6-C7 -171°; C6-C7-O8-H16 -174°; C6-C7-C9-C10 -119°; hydrogen bond O8-H···O11 1.92 Å,0.00
2,C2-C3-C4-O5 -142°; C3-C4-C6-C7 -175°; C6-C7-O8-H16 -173°; C6-C7-C9-C10 -120°; hydrogen bond O8-H···O11 1.92 Å,0.06
3,C2-C3-C4-O5 -134°; C3-C4-C6-C7 -174°; C6-C7-O8-H16 -173°; C6-C7-C9-C10 -121°; hydrogen bond O8-H···O11 1.92 Å,0.08
4,C2-C3-C4-O5 3°; C3-C4-C6-C7 -173°; C6-C7-O8-H16 -173°; C6-C7-C9-C10 -120°; hydrogen bond O8-H···O11 1.92 Å,0.93
5,C2-C3-C4-O5 140°; C3-C4-C6-C7 -168°; C6-C7-O8-H16 1°; C6-C7-C9-C10 -145°,5.09